Computed reaction enthalpies from bond strengths (isolated molecules, 298.15 K, bond dissociation enthalpies in kJ/mol, ±1.9 kJ/mol)

C=CC=C(C)[N+](=O)[O-] + hydrogen, [H][H] → O=[NH+][O-] + C=CC=CC; broken N-C in C=CC=C(C)[N+](=O)[O-] 296, H-H in hydrogen, [H][H] 435; formed N-H in O=[NH+][O-] 294, C-H in C=CC=CC 455; ΔH 731 - 749 = -18 kJ/mol